# Isomers (calculated, isolated molecules, 298.15 K)

## C10H14N2O3S (±1.1 kJ/mol)

isomer: ΔH relative to the lowest isomer listed (kJ/mol)
CSc1cccc(N(O)/C=N/OCCO)c1: 2
CSc1cccc(N(O)/C=N\OCCO)c1: 0

## C14H13NO (±1.1 kJ/mol)

COc1cccc(/C=C\c2ccncc2)c1: 10
COc1cccc(/C=C/c2ccncc2)c1: 0

## C8H12 (±0.8 kJ/mol)

CC#C/C=C/C(C)C: 2
CC#C/C=C\C(C)C: 0

## C9H12OS (±0.9 kJ/mol)

C=C[C@@H](S/C=C\C=O)C1CC1: 8
C=C[C@@H](S/C=C/C=O)C1CC1: 0

## C12H10F3NO2 (±3 kJ/mol)

O=[N+]([O-])c1ccc(/C=C(\C2CC2)C(F)(F)F)cc1: 409
O=[N+]([O-])[C@@H]1C[C@H]1/C=C/c1ccc(C(F)(F)F)cc1: 396
O=[N+]([O-])c1ccc([C@@H]2CCC=C2C(F)(F)F)cc1: 315
O=[N+]([O-])c1ccc(C2=CCC[C@@H]2C(F)(F)F)cc1: 295
CC(=O)NC(=C=O)Cc1ccc(C(F)(F)F)cc1: 80
CC(=O)O[C@@H](C#N)Cc1ccc(C(F)(F)F)cc1: 26
CC(=O)O[C@@H](Cc1ccc(C#N)cc1)C(F)(F)F: 3
CC(=O)O[C@@H](CC(F)(F)F)c1ccc(C#N)cc1: 0

## C17H21NO3 (±1.3 kJ/mol)

COC(=O)[C@@]12CCCN(C(C)=O)[C@H]1c1ccccc1CC2: 32
COC(=O)[C@@]12CCCN(C(C)=O)[C@@H]1c1ccccc1CC2: 0

## C17H31NOSSi (±1.3 kJ/mol)

CCO[C@@]1(C#CSC)C[C@@H]2CCCC[C@@H]2CN1[Si](C)(C)C: 32
CCO[C@@]1(C#CSC)C[C@H]2CCCC[C@@H]2CN1[Si](C)(C)C: 30
CCO[C@@]1(C#CSC)C[C@H]2CCCC[C@H]2CN1[Si](C)(C)C: 26
CCO[C@@]1(C#CSC)C[C@@H]2CCCC[C@H]2CN1[Si](C)(C)C: 0

## C10H12FNO (±1 kJ/mol)

Nc1ccc(C[C@@H](F)[C@@H]2CO2)cc1: 1
Nc1ccc(C[C@@H](F)[C@H]2CO2)cc1: 0